Distorted molecules: calculated positions (Å) and forces (eV/Å, ±0.009); atoms in the order of the SMILES, hydrogens last

## C=C(/C=C\CN)SC

Energy above the relaxed shape: 0.24 eV

19
positions, forces
C -0.28 -2.07 -0.94 0.00 -0.03 0.02
C -0.87 -1.23 -0.08 -0.01 -0.04 -0.06
C -1.19 0.17 -0.39 0.14 0.03 -0.02
C -0.35 1.07 -0.93 0.39 -0.10 -0.74
C 1.10 0.85 -1.37 -0.58 0.14 5.80
N 1.86 2.03 -0.86 -0.02 -0.24 -0.87
S -1.44 -1.85 1.48 0.01 0.00 -0.01
C -0.86 -0.55 2.59 0.02 -0.03 0.03
H -0.06 -1.76 -1.95 0.00 -0.01 0.00
H -0.05 -3.09 -0.65 0.00 0.02 -0.01
H -2.19 0.50 -0.13 0.02 0.04 0.09
H -0.71 2.07 -1.11 -0.02 0.01 0.04
H 1.19 0.79 -2.37 0.37 -0.14 -3.43
H 1.45 -0.08 -0.86 -0.19 0.51 -0.78
H 2.82 1.96 -1.17 0.07 0.10 0.05
H 1.88 2.08 0.15 -0.17 -0.29 -0.09
H -1.21 -0.83 3.59 0.00 0.01 -0.02
H 0.22 -0.50 2.59 -0.02 0.01 0.00
H -1.29 0.42 2.32 -0.01 0.02 0.00

## CC(C)(C)CC(=O)/N=C\Oc1ccccc1

Energy above the relaxed shape: 11.28 eV

33
positions, forces
C 1.17 -3.85 -0.94 3.02 0.46 1.21
C 0.96 -2.83 0.16 -1.68 -1.82 3.70
C 1.93 -3.31 1.40 -6.24 2.76 2.78
C -0.67 -2.84 0.64 2.53 -2.43 -2.23
C 1.31 -1.43 -0.03 2.77 -9.28 -16.82
C 0.69 -0.85 -1.31 -5.16 -0.04 -3.68
O -0.29 -1.38 -2.11 5.08 1.78 4.36
N 1.13 0.43 -1.74 -1.69 2.29 3.39
C 0.55 1.56 -1.08 16.87 -5.39 -16.04
O -0.30 1.53 -0.36 -11.66 -1.93 11.27
C -0.95 2.69 -0.14 0.22 -0.99 0.38
C -1.17 2.98 1.14 -2.63 5.43 2.45
C -1.87 4.28 1.42 4.36 -8.38 -3.40
C -2.37 4.86 0.40 -3.92 8.81 -5.30
C -2.09 4.72 -0.97 2.89 -5.30 1.57
C -1.21 3.36 -1.25 -5.49 9.05 4.17
H 1.05 -4.80 -0.42 -0.38 -0.25 -0.61
H 0.57 -3.70 -1.80 -0.39 -0.06 -0.62
H 2.32 -3.81 -1.17 -1.92 -0.08 -0.19
H 1.73 -2.36 2.35 0.57 -2.90 -2.61
H 1.53 -4.26 1.84 0.76 0.79 -0.42
H 2.91 -3.25 1.20 3.19 -0.20 -0.86
H -0.74 -2.17 1.43 -0.36 1.83 1.45
H -0.92 -3.86 1.14 0.11 1.38 -1.47
H -1.20 -2.51 -0.32 0.24 -0.86 1.68
H 1.33 -0.89 0.63 -0.47 10.21 12.89
H 2.45 -1.38 -0.41 -1.94 -0.22 0.81
H 1.03 2.36 -1.66 -0.85 0.67 1.23
H -0.92 2.46 2.00 0.86 -1.52 0.92
H -2.11 4.58 2.27 -1.42 1.94 7.13
H -3.03 6.06 0.64 1.90 -3.81 -0.63
H -2.37 5.50 -1.63 -0.16 -0.02 -0.96
H -1.14 3.10 -2.18 0.99 -1.94 -5.55

## CC#C/C=C/[C@H](C=O)C(F)(F)F

Energy above the relaxed shape: 10.46 eV

19
positions, forces
C 0.03 -3.91 -1.65 -4.15 -11.03 -1.05
C -0.46 -3.02 -0.79 0.15 5.41 0.99
C -0.55 -1.84 -0.44 -0.52 0.21 2.58
C -0.63 -0.63 0.36 -0.36 -4.24 -2.59
C 0.15 0.35 0.05 -3.93 5.30 3.12
C -0.40 1.70 0.70 16.24 0.74 -12.13
C -0.61 3.00 -0.26 8.13 -7.09 2.64
O -1.63 3.28 -0.58 -10.59 3.94 -2.20
C 1.06 2.04 1.58 -3.81 13.73 -11.57
F 1.39 1.48 2.48 4.03 -8.13 10.15
F 2.09 2.54 0.75 -0.43 -3.34 -0.47
F 1.06 3.59 2.16 -2.15 -1.97 0.16
H 0.14 -4.98 -0.97 -0.15 2.28 -1.27
H -0.97 -4.50 -2.33 1.92 1.76 1.87
H 0.66 -4.25 -2.38 2.74 1.68 -1.60
H -1.38 -0.37 1.02 -1.88 -0.49 1.09
H 0.96 0.45 -0.49 3.54 0.00 -2.91
H -0.87 1.77 1.39 -11.43 -0.11 14.02
H 0.20 3.08 -0.90 2.65 1.35 -0.84

## CN(C)[C@H](Br)c1ccccc1

Energy above the relaxed shape: 8.14 eV

23
positions, forces
C 1.43 0.00 1.57 -4.72 3.78 5.00
N 0.49 -1.03 1.31 -3.37 -3.77 -2.08
C 0.74 -2.48 1.94 13.89 16.23 0.05
C 0.22 -1.31 -0.24 5.41 6.72 5.22
Br 1.94 -1.67 -0.96 1.08 -0.91 -1.28
C -0.21 0.01 -0.66 -6.81 0.08 -3.13
C -1.76 0.17 -0.92 2.09 -3.57 4.30
C -2.35 1.35 -1.38 -5.42 -6.13 2.21
C -1.68 2.26 -1.98 8.51 1.22 0.45
C -0.18 2.16 -1.80 -2.59 -1.37 0.14
C 0.50 1.03 -1.19 -0.84 3.23 -1.60
H 0.98 1.11 1.32 1.34 -2.89 -0.27
H 1.35 0.26 2.81 0.45 -1.25 -2.97
H 2.40 -0.17 1.37 3.32 -0.35 -1.06
H 0.31 -3.11 1.58 -9.55 -12.67 -6.82
H 1.92 -2.50 1.43 -2.73 -1.15 1.97
H 0.83 -2.22 2.88 0.06 0.05 4.94
H -0.39 -2.01 -0.47 -3.82 -4.60 -0.76
H -2.45 -0.81 -0.24 1.93 3.31 -2.51
H -3.49 1.32 -1.36 1.70 0.38 -0.05
H -2.09 3.14 -2.20 -1.23 3.07 -1.48
H 0.39 2.98 -2.16 0.66 0.53 -0.32
H 1.56 1.02 -1.21 0.64 0.06 0.06

## C#CCC[C@H](Cl)C(N)=O

Energy above the relaxed shape: 0.70 eV

17
positions, forces
C -0.44 3.11 1.05 5.26 9.34 7.31
C -0.89 2.32 0.42 -6.22 -11.17 -8.67
C -1.49 1.16 -0.44 0.78 1.42 1.14
C -0.93 -0.20 -0.04 0.00 0.23 0.05
C 0.58 -0.29 -0.15 0.01 -0.02 0.00
Cl 1.11 -0.03 -1.85 0.00 0.00 0.00
C 1.07 -1.60 0.45 0.01 0.01 -0.02
N 1.67 -2.49 -0.36 0.01 -0.01 -0.03
O 0.87 -1.80 1.64 -0.01 0.00 0.03
H -0.02 3.88 1.64 0.00 -0.03 -0.02
H -2.57 1.15 -0.32 0.10 0.12 0.08
H -1.29 1.36 -1.49 0.06 0.12 0.10
H -1.38 -0.97 -0.67 -0.01 0.01 -0.01
H -1.18 -0.42 1.00 0.00 -0.02 0.01
H 1.04 0.51 0.43 0.00 0.00 0.00
H 2.01 -3.34 0.04 0.00 0.00 0.00
H 1.87 -2.27 -1.32 0.00 0.00 0.02

## CN(C)CC(=O)SCC(=O)O

Energy above the relaxed shape: 0.55 eV

22
positions, forces
C -1.54 0.41 -1.57 -0.02 -0.02 0.01
N -1.90 -0.77 -0.79 -0.02 0.01 -0.01
C -1.23 -1.96 -1.31 0.02 0.03 -0.02
C -1.73 -0.58 0.63 0.05 -0.03 -0.04
C -0.29 -0.26 1.04 -0.22 0.03 -0.07
O 0.63 -1.04 0.95 0.01 -0.02 0.03
S -0.07 1.42 1.60 0.81 -0.51 0.40
C 1.74 1.24 1.88 -2.12 7.49 -4.91
C 2.46 1.25 0.49 -0.04 -0.93 0.92
O 2.00 1.40 -0.61 -0.10 0.22 0.35
O 3.76 1.00 0.72 0.16 0.09 -0.17
H -1.85 0.26 -2.60 0.01 0.00 0.01
H -2.08 1.27 -1.17 0.00 0.00 0.00
H -0.47 0.63 -1.55 0.01 0.00 0.00
H -1.55 -2.12 -2.33 0.00 0.00 0.00
H -1.51 -2.82 -0.71 -0.01 -0.03 0.01
H -0.13 -1.87 -1.30 -0.01 -0.01 0.00
H -2.38 0.22 0.96 -0.01 0.01 0.00
H -2.01 -1.50 1.15 -0.01 0.00 0.00
H 1.98 0.49 2.42 1.59 -4.96 3.60
H 2.02 2.25 2.32 -0.15 -1.41 -0.13
H 4.19 0.96 -0.14 0.05 0.02 0.01

## O=C(O)N(c1ccc(C(F)(F)F)cc1)C(F)(F)F

Energy above the relaxed shape: 1.21 eV

23
positions, forces
O -3.03 -0.65 2.44 -17.70 0.10 8.83
C -2.08 -0.65 1.97 15.65 0.02 -7.90
O -1.15 -1.60 2.12 1.12 -0.65 -0.13
N -1.63 0.34 1.11 0.76 0.59 -0.74
C -0.44 0.15 0.31 -0.10 0.11 0.06
C 0.79 0.51 0.84 0.03 -0.02 -0.06
C 1.93 0.33 0.09 -0.03 -0.01 0.02
C 1.83 -0.20 -1.20 0.01 -0.01 -0.03
C 3.09 -0.37 -2.00 -0.02 0.01 0.04
F 4.03 -1.03 -1.31 0.01 0.00 -0.01
F 3.62 0.82 -2.33 0.01 0.00 -0.01
F 2.88 -1.04 -3.14 0.00 0.00 -0.02
C 0.60 -0.55 -1.73 -0.03 0.00 0.00
C -0.55 -0.37 -0.96 0.07 -0.01 -0.05
C -2.53 1.39 0.78 0.37 -0.23 -0.08
F -1.89 2.28 0.03 -0.04 0.05 -0.01
F -2.99 2.00 1.86 -0.09 0.03 0.10
F -3.58 0.96 0.08 -0.11 0.00 0.00
H -1.54 -2.24 2.73 0.07 0.01 -0.05
H 0.84 0.92 1.84 0.00 0.00 0.00
H 2.90 0.59 0.49 0.02 0.01 0.01
H 0.53 -0.96 -2.72 0.01 0.00 0.00
H -1.52 -0.64 -1.36 0.00 0.00 0.00

## C#C/C(O)=C\C(=O)CBr

Energy above the relaxed shape: 1.68 eV

14
positions, forces
C -0.78 -2.66 -1.38 -2.23 -14.87 -16.37
C -0.67 -1.95 -0.60 2.47 16.99 19.19
C -0.57 -1.02 0.66 -0.19 -1.69 -2.24
O -1.02 -1.58 1.81 0.06 -0.08 -0.43
C -0.10 0.24 0.70 -0.09 -0.36 -0.25
C 0.39 0.95 -0.49 0.02 0.00 -0.08
O 0.40 0.50 -1.61 0.00 0.01 0.04
C 0.88 2.37 -0.25 0.01 0.01 -0.03
Br 2.41 2.36 0.94 -0.01 0.00 0.01
H -0.87 -3.34 -2.19 -0.02 0.01 0.09
H -1.31 -2.48 1.62 0.00 0.01 0.03
H -0.08 0.74 1.65 -0.01 -0.02 0.03
H 1.20 2.80 -1.19 -0.01 0.00 0.02
H 0.12 2.98 0.23 0.00 0.00 0.00